**Geometry and vibrations (calculated, gas phase, Å, at the energy minimum)**

CNc1ncc(C#N)[nH]1, C5H6N4

15
CNc1ncc(C#N)[nH]1
C -0.86 -0.37 -2.47
H -1.56 1.11 -1.18
C 0.74 0.12 1.80
H 0.14 -0.70 -2.76
C 1.01 0.56 3.11
H -1.44 -1.25 -2.20
C 1.09 -1.02 1.12
N 0.56 -1.02 -0.14
H -0.38 1.78 1.04
H 1.68 -1.84 1.49
C -0.10 0.12 -0.24
N -0.04 0.85 0.90
H -1.32 0.14 -3.30
N 1.22 0.94 4.19
N -0.73 0.57 -1.37

Frequencies (harmonic, cm-1): 78, 129, 141, 172, 238, 298, 395, 437, 485, 507, 552, 625, 634, 739, 764, 869, 988, 1035, 1098, 1154, 1166, 1209, 1239, 1297, 1370, 1437, 1462, 1497, 1518, 1530, 1593, 1641, 2274, 3041, 3125, 3163, 3271, 3608, 3671
Zero-point energy: 3.128 eV
Entropy at 298.15 K (vibrations below 60 cm^-1 counted as 60): 376.7 J/(mol K)
Rotational constants (GHz): 6.532, 0.892, 0.789

Nc1cnccn1, C4H5N3

12
Nc1cnccn1
C -0.10 -0.34 0.70
C 0.11 0.82 -1.69
C 0.01 -1.09 -0.48
H 0.01 -2.17 -0.45
C -0.01 1.56 -0.53
H -0.01 2.64 -0.55
H -0.08 -0.35 2.71
N -0.10 0.99 0.68
H 0.12 -1.88 2.01
H 0.19 1.30 -2.66
N 0.12 -0.52 -1.67
N -0.26 -0.95 1.92

Frequencies (harmonic, cm-1): 196, 357, 396, 424, 494, 563, 588, 645, 770, 849, 873, 926, 980, 1025, 1068, 1088, 1205, 1225, 1344, 1351, 1460, 1516, 1590, 1628, 1653, 3162, 3183, 3206, 3584, 3702
Zero-point energy: 2.545 eV
Entropy at 298.15 K (vibrations below 60 cm^-1 counted as 60): 312.4 J/(mol K)
Rotational constants (GHz): 5.997, 2.819, 1.920

CC(=O)NC/C(O)=N\O, C4H8N2O3

17
CC(=O)NC/C(O)=N\O
H 1.49 2.12 1.92
O -0.08 2.00 -0.35
N 0.66 -2.07 -1.83
H 0.42 0.95 -1.71
C 0.42 1.93 1.98
H -0.24 -0.51 1.53
H 0.22 1.28 2.83
O 0.02 -3.09 -1.08
H -1.33 -1.57 -0.20
O 0.73 0.14 -2.16
C 0.21 -0.92 -1.51
H 0.43 -3.87 -1.44
N -0.37 0.03 0.69
C -0.87 -0.64 -0.50
C -0.03 1.34 0.68
H -1.62 0.00 -0.96
H -0.08 2.88 2.12

Frequencies (harmonic, cm-1): 34, 61, 90, 161, 225, 266, 286, 339, 340, 429, 437, 479, 596, 606, 630, 715, 738, 848, 890, 991, 1005, 1050, 1065, 1114, 1273, 1299, 1322, 1390, 1410, 1440, 1443, 1477, 1480, 1494, 1566, 1710, 1758, 3062, 3074, 3144, 3160, 3178, 3522, 3668, 3862
Zero-point energy: 3.665 eV
Entropy at 298.15 K (vibrations below 60 cm^-1 counted as 60): 407.9 J/(mol K)
Rotational constants (GHz): 3.380, 0.955, 0.814

C[S@](=O)[C@H]1C=C1CCO, C6H10O2S

19
C[S@](=O)[C@H]1C=C1CCO
H 1.77 1.12 1.14
C -1.67 -0.09 -0.13
H 0.70 -2.32 -3.00
H -0.33 -0.94 -3.47
C -0.59 0.47 -0.99
O 1.14 -0.42 2.36
S 0.83 -0.57 -1.42
H -0.29 2.48 1.45
H -0.77 1.23 -1.75
H 1.47 1.51 2.83
C 1.10 0.93 1.99
O 1.05 -1.46 -0.25
H -0.96 1.22 2.50
H 1.10 -0.94 1.54
H -2.52 -0.74 -0.10
C -0.01 -1.57 -2.65
H -0.86 -2.05 -2.16
C -0.84 0.71 0.46
C -0.31 1.41 1.65

Frequencies (harmonic, cm-1): 47, 66, 130, 164, 192, 212, 231, 299, 326, 360, 444, 499, 560, 630, 663, 697, 714, 738, 872, 928, 948, 966, 979, 1000, 1063, 1080, 1099, 1116, 1155, 1241, 1252, 1277, 1331, 1354, 1407, 1452, 1465, 1472, 1481, 1509, 1829, 3003, 3037, 3041, 3075, 3092, 3108, 3146, 3159, 3293, 3654
Zero-point energy: 4.145 eV
Entropy at 298.15 K (vibrations below 60 cm^-1 counted as 60): 415.3 J/(mol K)
Rotational constants (GHz): 2.416, 1.029, 0.834

O=C(/C=C/F)COc1ccccc1, C10H9FO2

22
O=C(/C=C/F)COc1ccccc1
H 2.14 -0.93 1.10
C -0.22 0.32 1.25
O 0.54 -1.60 -0.05
C 1.50 1.45 -2.67
C 1.86 -1.12 0.06
H -3.42 1.03 2.14
C -1.74 -1.37 0.43
F 0.77 1.72 -3.75
C 1.28 0.37 -1.93
C -2.80 -0.69 1.00
H -1.88 -2.29 -0.11
H 2.49 -1.92 -0.32
C 2.14 0.13 -0.76
C -0.44 -0.86 0.56
H 2.27 2.18 -2.47
O 3.07 0.85 -0.45
C -1.30 1.00 1.82
H -1.12 1.92 2.35
H 0.77 0.74 1.35
H -3.80 -1.09 0.91
C -2.59 0.50 1.70
H 0.49 -0.33 -2.17

Frequencies (harmonic, cm-1): 28, 38, 64, 96, 142, 211, 231, 275, 292, 370, 420, 452, 506, 520, 566, 586, 622, 659, 705, 766, 800, 836, 864, 905, 924, 971, 981, 999, 1014, 1018, 1046, 1100, 1111, 1128, 1172, 1199, 1208, 1252, 1290, 1325, 1334, 1344, 1362, 1379, 1483, 1494, 1534, 1639, 1652, 1680, 1756, 3057, 3113, 3186, 3194, 3205, 3211, 3216, 3224, 3228
Zero-point energy: 4.586 eV
Entropy at 298.15 K (vibrations below 60 cm^-1 counted as 60): 450.8 J/(mol K)
Rotational constants (GHz): 1.187, 0.482, 0.426

COC[C@H]1CC[C@H]1NC(C)=O, C8H15NO2

26
COC[C@H]1CC[C@H]1NC(C)=O
N 0.74 0.41 -0.98
C 0.36 -1.92 2.26
H -2.45 0.01 -0.59
H -2.67 2.07 0.72
H 1.23 -0.05 -0.23
H -0.42 3.10 0.36
H -1.92 1.21 2.07
H -0.45 -2.27 2.91
H -1.97 -1.43 1.33
C -1.15 -1.02 0.73
C 1.19 0.30 -2.25
C -1.83 1.45 1.02
H 0.32 1.77 1.28
H 3.19 0.14 -2.96
C -0.48 1.08 -0.63
C -0.47 2.04 0.58
H -0.85 1.56 -1.53
H 1.22 -1.65 2.87
H 0.64 -2.72 1.58
H 2.27 -1.36 -3.02
H -0.88 -1.76 -0.03
H 2.91 -0.78 -1.47
C -1.61 0.26 0.06
O -0.03 -0.76 1.56
O 0.62 0.79 -3.21
C 2.48 -0.48 -2.42

Frequencies (harmonic, cm-1): 28, 53, 63, 86, 109, 140, 159, 212, 236, 264, 332, 362, 414, 459, 536, 571, 628, 658, 726, 781, 834, 896, 937, 957, 967, 979, 1004, 1022, 1058, 1087, 1114, 1140, 1166, 1185, 1195, 1212, 1236, 1242, 1263, 1269, 1284, 1297, 1312, 1365, 1383, 1406, 1420, 1478, 1480, 1480, 1495, 1500, 1501, 1509, 1524, 1555, 1743, 2977, 2998, 3015, 3055, 3056, 3070, 3075, 3080, 3120, 3127, 3138, 3140, 3145, 3146, 3635
Zero-point energy: 6.205 eV
Entropy at 298.15 K (vibrations below 60 cm^-1 counted as 60): 464.3 J/(mol K)
Rotational constants (GHz): 1.477, 0.765, 0.581